## Electron affinities of radicals, computed (isolated molecules, 298.15 K, ±0.02 eV)

radical	anion	electron affinity (eV)
C=Cc1cccc([N]COC)c1	C=Cc1cccc([N-]COC)c1	1.963
C#CC1=NC(SC)=C[N]1	C#Cc1nc(SC)c[n-]1	2.689
CC(C)CNS(=O)(=O)[CH]C(N)=O	CC(C)CNS(=O)(=O)[CH-]C(N)=O	2.953
[C]#Cc1nc(SC)c[nH]1	[C-]#Cc1nc(SC)c[nH]1	3.242
CC(C)C[N]S(=O)(=O)CC(N)=O	CC(C)C[N-]S(=O)(=O)CC(N)=O	3.443
CC(C)CNS(=O)(=O)CC([NH])=O	CC(C)CNS(=O)(=O)CC([NH-])=O	3.790